Acidities (calculated, gas phase, 298.15 K, ±2 kJ/mol)

N#CCOC(=O)CS

ion formed        atom  deprotonation enthalpy (kJ/mol)
N#CCOC(=O)C[S-]   S     1405
N#CCOC(=O)[CH-]S  C     1450
N#C[CH-]OC(=O)CS  C     1503

CC(=O)NCC#CCBr

ion formed           atom  deprotonation enthalpy (kJ/mol)
CC(=O)[N-]CC#CCBr    N     1472
[CH2-]C(=O)NCC#CCBr  C     1556

CC(=O)Oc1ccc2ccc(Cl)cc2n1

ion formed                      atom  deprotonation enthalpy (kJ/mol)
[CH2-]C(=O)Oc1ccc2ccc(Cl)cc2n1  C     1479

CC(=O)Nc1ccc(CO)s1

ion formed               atom  deprotonation enthalpy (kJ/mol)
CC(=O)[N-]c1ccc(CO)s1    N     1411
[CH2-]C(=O)Nc1ccc(CO)s1  C     1512
CC(=O)Nc1ccc(C[O-])s1    O     1536

N#CCC(=O)c1cccc([N+](=O)[O-])c1

ion formed                           atom  deprotonation enthalpy (kJ/mol)
N#C[CH-]C(=O)c1cccc([N+](=O)[O-])c1  C     1359